## Computed isomers of C12H14ClFN2 (gas phase, 298.15 K, ±3 kJ/mol)

isomer: enthalpy above the lowest of these (kJ/mol)
- C[C@H](CC#N)c1[nH]c2c(c1F)[C@H](Cl)CCC2: 0.0
- Cc1cnc2c(n1)CCCC[C@]2(F)/C=C\Cl: 53.3